## Calculated vibrations (gas phase, harmonic)

### C=C(/C=C/CN)CC, C7H13N

Frequencies (harmonic, cm-1): 63, 82, 124, 156, 193, 272, 279, 307, 356, 385, 479, 528, 589, 705, 797, 811, 835, 869, 911, 933, 993, 997, 1032, 1053, 1100, 1112, 1150, 1171, 1271, 1290, 1303, 1321, 1343, 1406, 1418, 1421, 1453, 1488, 1509, 1512, 1518, 1655, 1663, 1706, 2992, 3025, 3042, 3055, 3056, 3118, 3121, 3133, 3154, 3170, 3246, 3502, 3592
Zero-point energy: 495 kJ/mol
Entropy at 298.15 K (vibrations below 60 cm^-1 counted as 60): 400.7 J/(mol K)
Rotational constants (GHz): 4.550, 0.841, 0.745

### C=C(/C=C/CN)SC, C6H11NS

Frequencies (harmonic, cm-1): 63, 71, 102, 143, 170, 188, 214, 273, 326, 371, 441, 541, 580, 659, 710, 731, 835, 874, 921, 923, 980, 985, 994, 1003, 1054, 1147, 1166, 1255, 1270, 1316, 1338, 1356, 1414, 1433, 1473, 1495, 1511, 1628, 1657, 1703, 2994, 3052, 3062, 3131, 3143, 3146, 3151, 3168, 3247, 3502, 3592
Zero-point energy: 422 kJ/mol
Entropy at 298.15 K (vibrations below 60 cm^-1 counted as 60): 416.3 J/(mol K)
Rotational constants (GHz): 2.664, 0.922, 0.751

### C=C(/C=C\CO)C1CCC1, C9H14O

Frequencies (harmonic, cm-1): 30, 56, 107, 144, 161, 176, 265, 308, 313, 346, 402, 497, 553, 597, 677, 727, 780, 792, 803, 901, 913, 921, 938, 959, 962, 980, 1004, 1054, 1065, 1069, 1085, 1135, 1199, 1206, 1229, 1248, 1251, 1259, 1261, 1276, 1285, 1360, 1388, 1407, 1447, 1458, 1483, 1491, 1507, 1517, 1675, 1689, 3028, 3039, 3058, 3064, 3070, 3088, 3118, 3122, 3134, 3136, 3152, 3162, 3240, 3841
Zero-point energy: 554 kJ/mol
Entropy at 298.15 K (vibrations below 60 cm^-1 counted as 60): 426.2 J/(mol K)
Rotational constants (GHz): 2.564, 0.644, 0.600

### C=C(/C=C/CO)CF, C6H9FO

Frequencies (harmonic, cm-1): 66, 85, 126, 152, 196, 286, 325, 360, 379, 466, 540, 612, 720, 842, 871, 930, 953, 996, 1004, 1052, 1059, 1098, 1126, 1200, 1284, 1299, 1319, 1329, 1371, 1420, 1440, 1451, 1510, 1513, 1665, 1706, 3024, 3046, 3093, 3096, 3143, 3161, 3163, 3263, 3836
Zero-point energy: 368 kJ/mol
Entropy at 298.15 K (vibrations below 60 cm^-1 counted as 60): 390.7 J/(mol K)
Rotational constants (GHz): 4.779, 0.817, 0.729

### C=C(/C=C\CO)CF, C6H9FO

Frequencies (harmonic, cm-1): 54, 103, 151, 192, 261, 282, 336, 417, 429, 475, 629, 655, 719, 810, 836, 933, 941, 992, 1007, 1026, 1046, 1068, 1080, 1210, 1268, 1292, 1363, 1374, 1394, 1422, 1439, 1478, 1514, 1533, 1649, 1698, 3070, 3078, 3116, 3129, 3142, 3151, 3166, 3243, 3830
Zero-point energy: 371 kJ/mol
Entropy at 298.15 K (vibrations below 60 cm^-1 counted as 60): 379.5 J/(mol K)
Rotational constants (GHz): 3.228, 1.480, 1.105

### C=C(/C=C/CO)COC, C7H12O2

Frequencies (harmonic, cm-1): 48, 64, 104, 126, 146, 174, 213, 278, 330, 363, 384, 414, 470, 566, 627, 723, 859, 871, 925, 949, 960, 998, 1001, 1035, 1064, 1127, 1152, 1186, 1201, 1224, 1299, 1312, 1331, 1358, 1370, 1394, 1421, 1455, 1479, 1496, 1500, 1514, 1515, 1658, 1703, 2998, 3003, 3019, 3063, 3089, 3095, 3131, 3144, 3144, 3183, 3235, 3836
Zero-point energy: 474 kJ/mol
Entropy at 298.15 K (vibrations below 60 cm^-1 counted as 60): 426.1 J/(mol K)
Rotational constants (GHz): 2.503, 0.836, 0.707